Conformers, computed (isolated molecules, atoms numbered as in the SMILES, hydrogens last, ±0.4 kJ/mol)

NS(=O)(=O)c1csc(/C=N/O)n1:

conformer  shape                                                                       ΔE (kJ/mol)
1          H13-N1-S2-O3 49°; N1-S2-C5-C6 -128°; S7-C8-C9-N10 0°; C9-N10-O11-H17 179°   0.0
2          H13-N1-S2-O3 136°; N1-S2-C5-C6 -120°; S7-C8-C9-N10 0°; C9-N10-O11-H17 180°  3.3

NS(=O)(=O)c1csc(/C=N\O)n1:

conformer  shape                                                                         ΔE (kJ/mol)
1          H13-N1-S2-O3 -180°; N1-S2-C5-C6 -128°; S7-C8-C9-N10 0°; C9-N10-O11-H17 -180°  0.0
2          H13-N1-S2-O3 -130°; N1-S2-C5-C6 -120°; S7-C8-C9-N10 1°; C9-N10-O11-H17 -179°  3.4
3          H13-N1-S2-O3 -131°; N1-S2-C5-C6 -1°; S7-C8-C9-N10 -1°; C9-N10-O11-H17 -180°   11.2

NCc1ccc2cccc(Br)c2c1:

conformer  shape                                ΔE (kJ/mol)
1          H14-N1-C2-C3 67°; N1-C2-C3-C4 53°    0.0
2          H14-N1-C2-C3 -55°; N1-C2-C3-C4 -74°  1.4
3          H14-N1-C2-C3 -68°; N1-C2-C3-C4 166°  2.1

CC(C)[C@@H]1CCCN1:

conformer  shape              ΔE (kJ/mol)
1          C1-C2-C4-C5 -63°   0.0
2          C1-C2-C4-C5 58°    4.3
3          C1-C2-C4-C5 -167°  7.6

C[Si](C)(C)c1cc(CNCCOc2cnco2)cc(O)n1:

conformer  shape                                                                                            ΔE (kJ/mol)
1          C1-Si2-C5-C6 121°; C6-C7-C8-N9 141°; C7-C8-N9-C10 -65°; C8-N9-C10-C11 -52°; N9-C10-C11-O12 -56°  0.0
2          C1-Si2-C5-C6 70°; C6-C7-C8-N9 41°; C7-C8-N9-C10 82°; C8-N9-C10-C11 -85°; N9-C10-C11-O12 -68°     1.2
3          C1-Si2-C5-C6 7°; C6-C7-C8-N9 31°; C7-C8-N9-C10 73°; C8-N9-C10-C11 -166°; N9-C10-C11-O12 70°      1.9
4          C1-Si2-C5-C6 121°; C6-C7-C8-N9 157°; C7-C8-N9-C10 -63°; C8-N9-C10-C11 172°; N9-C10-C11-O12 -65°  5.6
5          C1-Si2-C5-C6 180°; C6-C7-C8-N9 -150°; C7-C8-N9-C10 75°; C8-N9-C10-C11 178°; N9-C10-C11-O12 -69°  8.0

CC(C)c1ccc2ccc([N+](=O)[O-])cc2n1:

conformer  shape                                  ΔE (kJ/mol)
1          C1-C2-C4-C5 119°; C9-C10-N11-O12 179°  0.0
2          C1-C2-C4-C5 62°; C9-C10-N11-O12 0°     1.3